Bond dissociation enthalpies of NC(=O)C1C=CCC=C1 (computed, gas phase, 298.15 K, ±0.02 eV)

bond: radicals formed, bond dissociation enthalpy (eV)
C-C: N[C]=O + [CH]1C=CCC=C1, 2.713
C-H: NC(=O)[C]1C=CCC=C1 + [H] (hydrogen atom), 3.129
C-H: NC(=O)C1C=C[CH]C=C1 + [H] (hydrogen atom), 3.284
C-N: [NH2] (amino radical) + O=[C]C1C=CCC=C1, 4.301
C-H: NC(=O)C1[C]=CCC=C1 + [H] (hydrogen atom), 4.762
C-H: NC(=O)C1C=[C]CC=C1 + [H] (hydrogen atom), 4.771
N-H: [NH]C(=O)C1C=CCC=C1 + [H] (hydrogen atom), 4.897